Calculated deprotonation enthalpies (isolated molecules, 298.15 K, machine-learned potential, ±0.5 kcal/mol):

**COCNC(=O)OCc1ccccc1**

ion formed: atom | deprotonation enthalpy (kcal/mol)
COC[N-]C(=O)OCc1ccccc1: N | 354.6

**COCOC(=O)NCC(C)C**

COCOC(=O)[N-]CC(C)C: N | 355.3

**COCOC(=O)NCC(N)=O**

COCOC(=O)[N-]CC(N)=O: N | 345.7
COCOC(=O)NCC([NH-])=O: N | 349.1
COCOC(=O)N[CH-]C(N)=O: C | 364.3

**COCOC(=O)NCC1CC1**

COCOC(=O)[N-]CC1CC1: N | 356.1

**COCOC(=O)NCC=O**

COCOC(=O)[N-]CC=O: N | 349.7
COCOC(=O)N[CH-]C=O: C | 350.0

**COCOC(=O)NCCN**

COCOC(=O)[N-]CCN: N | 354.8
COCOC(=O)NCC[NH-]: N | 381.6

**COCOC(=O)NCNC(C)=O**

COCOC(=O)NC[N-]C(C)=O: N | 349.2
COCOC(=O)[N-]CNC(C)=O: N | 349.8
[CH2-]C(=O)NCNC(=O)OCOC: C | 366.2

**COCOC(=O)NCOC(C)=O**

COCOC(=O)[N-]COC(C)=O: N | 351.3
[CH2-]C(=O)OCNC(=O)OCOC: C | 361.0

**COCOC(=O)NCS**

COCOC(=O)NC[S-]: S | 342.2
COCOC(=O)[N-]CS: N | 348.0

**COCOC(=O)NCSC**

COCOC(=O)[N-]CSC: N | 350.8

**COCOC(=O)NC[N+](=O)[O-]**

COCOC(=O)[N-]C[N+](=O)[O-]: N | 340.7
COCOC(=O)N[CH-][N+](=O)[O-]: C | 346.4

**COCOC(=O)NCc1ccccc1**

COCOC(=O)[N-]Cc1ccccc1: N | 352.4